Distorted molecules: computed positions (Å) and forces (eV/Å, ±0.009); atoms in the order of the SMILES, hydrogens last

**CO[C@H]1CCC=C[C@@H]1c1ccco1**

Energy above the relaxed shape: 2.492 eV

atom	x (Å)	y (Å)	z (Å)	Fx (eV/Å)	Fy (eV/Å)	Fz (eV/Å)
C1	0.185	1.331	2.901	-1.361	3.032	-4.714
O2	-0.399	0.242	2.353	1.417	-3.596	-2.466
C3	0.306	-0.151	1.101	0.729	0.860	-0.227
C4	0.184	-1.662	0.862	3.034	1.417	0.675
C5	-1.186	-2.049	0.887	-4.908	-2.879	-0.454
C6	-2.085	-1.229	-0.103	-1.162	-3.311	2.250
C7	-1.797	-0.046	-0.499	3.504	3.008	0.705
C8	-0.343	0.580	-0.033	-4.792	2.024	-1.419
C9	0.412	0.696	-1.300	1.800	0.933	0.474
C10	0.479	0.044	-2.485	-1.742	-0.947	-0.706
C11	1.538	0.670	-3.252	-0.972	-0.395	3.143
C12	2.196	1.535	-2.468	-3.799	-0.743	2.340
O13	1.422	1.642	-1.225	1.500	-0.401	-1.852
H14	-0.160	2.201	2.186	1.196	-0.662	1.305
H15	-0.356	1.492	3.714	-1.514	0.918	4.124
H16	1.221	1.345	2.964	1.866	-0.264	0.461
H17	1.408	0.235	1.006	-1.648	-0.884	1.110
H18	0.578	-1.900	-0.130	0.307	0.259	0.119
H19	0.838	-2.127	1.613	-0.448	-0.292	-0.222
H20	-1.324	-3.153	0.544	0.452	1.619	0.524
H21	-1.682	-2.071	1.914	0.715	0.443	-1.226
H22	-3.099	-1.617	-0.301	0.646	-0.112	0.058
H23	-2.454	0.599	-1.047	-0.068	0.155	-0.345
H24	-0.679	1.672	0.315	1.109	-2.102	-0.676
H25	-0.272	-0.775	-2.807	1.629	1.623	0.496
H26	1.814	0.333	-4.147	1.110	-0.944	-3.447
H27	2.964	2.206	-2.607	1.403	1.243	-0.031

**C#C[C@H](C=C)N/C=C/c1ccc(N)cc1**

Energy above the relaxed shape: 1.802 eV

atom	x (Å)	y (Å)	z (Å)	Fx (eV/Å)	Fy (eV/Å)	Fz (eV/Å)
C1	3.787	0.262	-0.416	-4.931	0.980	-4.379
C2	2.847	0.445	-1.241	4.965	-0.694	3.887
C3	1.854	0.702	-2.237	-1.357	-0.543	-0.092
C4	2.344	1.174	-3.552	0.452	1.026	-1.263
C5	3.600	1.535	-3.890	-2.031	-2.711	5.666
N6	0.793	1.583	-1.763	-1.633	-6.320	-0.081
C7	-0.020	1.162	-0.722	-0.731	-2.738	0.965
C8	-0.102	-0.142	-0.176	0.204	3.831	-1.455
C9	-1.106	-0.494	0.793	-0.169	-3.054	3.041
C10	-2.330	0.075	1.086	-0.764	2.018	-2.251
C11	-3.285	-0.297	2.034	4.194	-2.703	0.754
C12	-2.893	-1.361	2.902	0.112	0.178	-1.132
N13	-3.801	-1.805	3.859	-0.742	1.209	-2.828
C14	-1.624	-2.050	2.707	-3.662	2.551	-0.448
C15	-0.845	-1.627	1.692	1.104	1.718	-1.455
H16	4.504	0.142	0.304	1.238	-0.272	1.232
H17	1.345	-0.254	-2.414	-0.044	-0.035	-0.084
H18	1.523	1.295	-4.270	0.351	0.004	0.211
H19	3.792	1.880	-4.780	1.257	1.767	-4.581
H20	4.361	1.328	-3.132	0.055	0.424	-0.499
H21	1.004	2.458	-1.699	1.801	6.487	0.193
H22	-0.740	1.906	-0.389	0.193	-0.012	-0.078
H23	0.701	-0.805	-0.425	-0.002	-0.592	0.097
H24	-2.590	0.889	0.386	-0.230	-0.209	0.505
H25	-4.167	0.208	2.149	-2.044	1.086	0.201
H26	-3.388	-2.297	4.546	1.371	-1.925	2.875
H27	-4.377	-1.074	4.185	-0.644	0.503	0.489
H28	-1.435	-2.874	3.308	0.691	-1.291	0.983
H29	0.124	-2.044	1.661	0.993	-0.686	-0.475